# Conformers of C=CC/C=C/C=C/C=C\C (computed, gas phase, atoms numbered as in the SMILES, hydrogens last, ±0.1 kcal/mol)

{"conformer": "1", "shape": "C1-C2-C3-C4 -117°; C2-C3-C4-C5 -117°; C4-C5-C6-C7 179°; C6-C7-C8-C9 180°", "delta_e_kcal_per_mol": 0.00}
{"conformer": "2", "shape": "C1-C2-C3-C4 9°; C2-C3-C4-C5 -116°; C4-C5-C6-C7 180°; C6-C7-C8-C9 180°", "delta_e_kcal_per_mol": 0.14}
{"conformer": "3", "shape": "C1-C2-C3-C4 -118°; C2-C3-C4-C5 11°; C4-C5-C6-C7 179°; C6-C7-C8-C9 180°", "delta_e_kcal_per_mol": 0.24}
{"conformer": "4", "shape": "C1-C2-C3-C4 -117°; C2-C3-C4-C5 -116°; C4-C5-C6-C7 -30°; C6-C7-C8-C9 180°", "delta_e_kcal_per_mol": 3.07}
{"conformer": "5", "shape": "C1-C2-C3-C4 11°; C2-C3-C4-C5 -117°; C4-C5-C6-C7 29°; C6-C7-C8-C9 180°", "delta_e_kcal_per_mol": 3.22}